Heats of reaction, computed (gas phase, 298.15 K, ±0.6 kcal/mol)

reaction: type, ΔH (kcal/mol), ΔG (kcal/mol)
CSC1CCC(=O)CC1 + CN ⇌ CN=C1CCC(SC)CC1 + O: imine formation with methylamine, -0.4, 0.6
CSC1CCC(=O)CC1 + NO ⇌ CSC1CCC(=NO)CC1 + O: oxime formation, -11.3, -9.8
CSC1CCC(=O)CC1 + [H][H] ⇌ CSC1CCC(O)CC1: hydrogenation of the C=O bond, -15.3, -6.6
CSC1CCC(=O)CC1 + ClCl ⇌ O=C1CCC(SCCl)CC1 + Cl: chlorination of a saturated carbon, -26.6, -26.0
CSC1CCC(=O)CC1 + ClCl ⇌ CSC1CCC(=O)C(Cl)C1 + Cl: chlorination of a saturated carbon, -28.6, -28.2
CSC1CCC(=O)CC1 + O ⇌ CSC1CCC(O)(O)CC1: hydration of the carbonyl group, -7.5, 4.3
CSC1CCC(=O)CC1 + CO ⇌ COC1(O)CCC(SC)CC1: addition of methanol to the carbonyl group, -11.1, 2.4
CSC1CCC(=O)CC1 + OO ⇌ CS(=O)C1CCC(=O)CC1 + O: oxidation of the sulfur atom with hydrogen peroxide, -51.8, -50.4
CSC1CCCCC1=O + [H][H] ⇌ CSC1CCCCC1O: hydrogenation of the C=O bond, -16.4, -7.1
CSC1CCCCC1=O + ClCl ⇌ O=C1CCCCC1SCCl + Cl: chlorination of a saturated carbon, -26.5, -25.5
CSC1CCCCC1=O + OO ⇌ CS(=O)C1CCCCC1=O + O: oxidation of the sulfur atom with hydrogen peroxide, -51.8, -49.9
CSC1CCCCC1=O + CO ⇌ COC1(O)CCCCC1SC: addition of methanol to the carbonyl group, -11.8, 2.0
CSC1CCCCC1=O + C#N ⇌ CSC1CCCCC1(O)C#N: addition of hydrogen cyanide to the carbonyl group, -13.9, -1.6
CSC1CCCCC1=O + O ⇌ CSC1CCCCC1(O)O: hydration of the carbonyl group, -8.6, 3.7
CSC1CCCCC1=O + NO ⇌ CSC1CCCCC1=NO + O: oxime formation, -9.1, -7.5
CSC1CCCCC1=O + CN ⇌ CN=C1CCCCC1SC + O: imine formation with methylamine, -0.7, 0.4
N#CC1CCC(=O)CC1 + C#N ⇌ N#CC1CCC(O)(C#N)CC1: addition of hydrogen cyanide to the carbonyl group, -12.9, -1.4
N#CC1CCC(=O)CC1 + CN ⇌ CN=C1CCC(C#N)CC1 + O: imine formation with methylamine, -0.7, 0.4
N#CC1CCC(=O)CC1 + C ⇌ C#N + CC1CCC(=O)CC1: exchange of groups with methane, 8.6, 8.2
N#CC1CCC(=O)CC1 + CO ⇌ COC1(O)CCC(C#N)CC1: addition of methanol to the carbonyl group, -11.4, 2.1
N#CC1CCC(=O)CC1 + O ⇌ NC(=O)C1CCC(=O)CC1: addition of water to the C≡N bond, -16.7, -6.1
N#CC1CCC(=O)CC1 + ClCl ⇌ N#CC1CCC(=O)CC1Cl + Cl: chlorination of a saturated carbon, -28.4, -27.8
N#CC1CCC(=O)CC1 + ClCl ⇌ N#CC1CCC(=O)C(Cl)C1 + Cl: chlorination of a saturated carbon, -27.5, -27.0
N#CC1CCC(=O)CC1 + [H][H] ⇌ N#CC1CCC(O)CC1: hydrogenation of the C=O bond, -16.0, -6.9
NC1CC(F)CCC1=O + ClCl ⇌ NC1CC(F)C(Cl)CC1=O + Cl: chlorination of a saturated carbon, -28.1, -27.5
NC1CC(F)CCC1=O + [H][H] ⇌ NC1CC(F)CCC1O: hydrogenation of the C=O bond, -17.3, -7.7
NC1CC(F)CCC1=O + CN ⇌ CN=C1CCC(F)CC1N + O: imine formation with methylamine, 0.3, 1.4
NC1CC(F)CCC1=O + ClCl ⇌ NC1CC(F)(Cl)CCC1=O + Cl: chlorination of a saturated carbon, -31.9, -31.1
NC1CC(F)CCC1=O + CO ⇌ COC1(O)CCC(F)CC1N: addition of methanol to the carbonyl group, -14.2, -0.1
NC1CC(F)CCC1=O + O ⇌ NC1CC(F)CCC1(O)O: hydration of the carbonyl group, -10.9, 1.8
NC1CC(F)CCC1=O + NO ⇌ NC1CC(F)CCC1=NO + O: oxime formation, -10.4, -8.6
NC1CC(F)CCC1=O + C#N ⇌ N#CC1(O)CCC(F)CC1N: addition of hydrogen cyanide to the carbonyl group, -15.1, -2.9